Deprotonation enthalpies (computed, gas phase, 298.15 K, ±2 kJ/mol):

**CC(=O)NC1CC(N)OC1=O**

ion formed	atom	deprotonation enthalpy (kJ/mol)
CC(=O)[N-]C1CC(N)OC1=O	N	1463.4
CC(=O)N[C-]1CC(N)OC1=O	C	1495.6
[CH2-]C(=O)NC1CC(N)OC1=O	C	1544.6

**CCCOC(=O)C(O)O**

ion formed	atom	deprotonation enthalpy (kJ/mol)
CCCOC(=O)C([O-])O	O	1491.0
CCCOC(=O)[C-](O)O	C	1573.5